# Electron affinities of radicals, computed (isolated molecules, 298.15 K, machine-learned potential, ±0.5 kcal/mol)

{"radical": "CCc1ccccc1C([NH])=O", "anion": "CCc1ccccc1C([NH-])=O", "electron_affinity_kcal_per_mol": 70.0}
{"radical": "CCc1ccccc1C[O]", "anion": "CCc1ccccc1C[O-]", "electron_affinity_kcal_per_mol": 50.2}
{"radical": "CCc1ccccc1[S]", "anion": "CCc1ccccc1[S-]", "electron_affinity_kcal_per_mol": 55.4}
{"radical": "CN(C)c1ccccc1C([O])=O", "anion": "CN(C)c1ccccc1C(=O)[O-]", "electron_affinity_kcal_per_mol": 75.0}
{"radical": "CN(C)c1ccccc1C[NH]", "anion": "CN(C)c1ccccc1C[NH-]", "electron_affinity_kcal_per_mol": 25.4}
{"radical": "CN(C)c1ccccc1C[O]", "anion": "CN(C)c1ccccc1C[O-]", "electron_affinity_kcal_per_mol": 49.3}
{"radical": "CN(C)c1ccccc1[NH]", "anion": "CN(C)c1ccccc1[NH-]", "electron_affinity_kcal_per_mol": 35.4}